Electron affinities of radicals, computed (isolated molecules, 298.15 K, ±2 kJ/mol):

radical: anion; electron affinity (kJ/mol)
[CH2]C(=O)CC(O)CC1CC1: [CH2-]C(=O)CC(O)CC1CC1; 228.1
CC(=O)[CH]C(O)CC1CC1: CC(=O)[CH-]C(O)CC1CC1; 211.3
CC(=O)CC([O])CC1CC1: CC(=O)CC([O-])CC1CC1; 237.5
[CH2]C(=O)CC(O)CNC(C)=O: [CH2-]C(=O)CC(O)CNC(C)=O; 251.5
CC(=O)[CH]C(O)CNC(C)=O: CC(=O)[CH-]C(O)CNC(C)=O; 243.4
CC(=O)CC([O])CNC(C)=O: CC(=O)CC([O-])CNC(C)=O; 294.0
CC(=O)CC(O)C[N]C(C)=O: CC(=O)CC(O)C[N-]C(C)=O; 315.1
[CH2]C(=O)NCC(O)CC(C)=O: [CH2-]C(=O)NCC(O)CC(C)=O; 209.7
[CH2]C(=O)CC(O)COS(C)(=O)=O: [CH2-]C(=O)CC(O)COS(C)(=O)=O; 249.8
CC(=O)[CH]C(O)COS(C)(=O)=O: CC(=O)[CH-]C(O)COS(C)(=O)=O; 261.8
CC(=O)CC([O])COS(C)(=O)=O: CC(=O)CC([O-])COS(C)(=O)=O; 306.7
[CH2]S(=O)(=O)OCC(O)CC(C)=O: [CH2-]S(=O)(=O)OCC(O)CC(C)=O; 270.0
[CH2]C(=O)NCC(O)CC(C)C: [CH2-]C(=O)NCC(O)CC(C)C; 193.1
CC(=O)[N]CC(O)CC(C)C: CC(=O)[N-]CC(O)CC(C)C; 302.2
CC(=O)NCC([O])CC(C)C: CC(=O)NCC([O-])CC(C)C; 260.0